Geometry of COC(=O)[C@]1(N)[C@H]2[C@H](CCC[C@@H]2C(=O)O)N1C(C)C, C13H22N2O4, computed (gas phase, Å, at the energy minimum)

41
COC(=O)[C@]1(N)[C@H]2[C@H](CCC[C@@H]2C(=O)O)N1C(C)C C13H22N2O4
C 0.73 -1.14 -2.98
H 3.55 -0.67 0.22
O -2.94 1.23 -1.24
C -0.09 1.12 0.40
O -1.79 -0.30 1.33
H -3.23 -1.51 2.04
H -1.16 -0.31 -3.63
C 1.21 0.10 -0.91
O -1.63 1.78 2.14
H 0.98 -2.03 -1.01
N 0.98 0.10 0.55
O -3.48 -0.89 -1.70
H -1.12 -1.20 -0.74
H 1.15 -0.29 -3.51
C -0.21 0.70 -1.08
H 0.95 -2.02 -3.58
H 4.01 -0.49 1.91
H 2.76 -1.66 1.46
C 2.10 0.39 1.43
N 0.39 2.49 0.45
H 2.47 -1.46 -1.73
H -4.36 -0.48 -1.68
H -0.24 3.06 -0.10
C 3.17 -0.67 1.24
C -1.25 0.92 1.38
H 0.32 2.84 1.39
H 1.97 0.83 -1.21
H -0.30 1.55 -1.75
C -0.80 -0.97 -2.85
H -2.57 -0.37 3.25
C 1.62 0.42 2.87
H -3.68 0.23 2.01
H 2.53 1.37 1.18
H 2.46 0.62 3.54
C -2.89 -0.49 2.22
H -1.30 -1.92 -2.98
H 1.19 -0.54 3.14
C 1.41 -1.23 -1.61
H 0.87 1.19 3.04
C -1.18 -0.39 -1.47
C -2.60 0.10 -1.45

Rotational constants (GHz): 0.484, 0.385, 0.266